Calculated positions (Å) and forces (eV/Å, ±0.009), a distorted molecule. Atoms in the order of the SMILES, hydrogens last

# c1coc([SiH2]Cc2cccs2)c1

Energy above the relaxed shape: 4.371 eV

22
positions, forces
C 0.735 -3.013 0.515 6.662 -3.922 -0.957
C 1.695 -2.213 1.189 -0.835 -0.170 0.044
O 1.171 -1.058 1.745 -0.334 -2.659 -2.236
C -0.194 -1.087 1.312 3.983 -6.325 -1.215
Si -0.951 0.277 1.847 -6.754 5.971 0.792
C -0.335 1.892 0.973 -1.362 1.262 2.861
C -0.150 1.745 -0.434 -3.717 1.760 -1.814
C 0.621 0.985 -1.175 -1.897 1.343 -3.872
C 0.296 1.043 -2.620 1.554 -0.547 2.509
C -0.744 1.826 -2.842 0.154 -1.875 -7.961
S -1.545 2.473 -1.701 -1.068 1.937 7.370
C -0.340 -2.341 0.634 -10.110 5.951 0.025
H 0.787 -4.024 -0.119 0.510 2.540 1.879
H 2.716 -2.356 1.364 1.186 -0.178 0.222
H -1.145 0.689 3.276 0.685 -0.527 -0.123
H -2.576 0.133 1.457 2.145 0.024 0.276
H 0.621 2.034 1.455 0.634 0.298 0.152
H -0.974 2.840 1.323 1.207 -2.180 -0.892
H 1.422 0.537 -0.786 3.027 -1.974 1.311
H 0.856 0.605 -3.382 0.778 -0.765 -0.903
H -1.220 1.924 -3.887 1.082 -0.065 1.562
H -1.413 -2.537 0.181 2.474 0.103 0.971